Calculated positions (Å) and forces (eV/Å, ±0.009), a distorted molecule. Atoms in the order of the SMILES, hydrogens last

CCCC=C=CF:

Energy above the relaxed shape: 0.290 eV

| atom | x (Å) | y (Å) | z (Å) | Fx (eV/Å) | Fy (eV/Å) | Fz (eV/Å) |
| --- | --- | --- | --- | --- | --- | --- |
| C1 | -2.109 | -0.668 | -1.384 | -0.391 | 0.486 | -0.898 |
| C2 | -0.739 | -0.845 | -0.833 | -0.569 | -2.330 | 4.315 |
| C3 | -0.020 | 0.411 | -0.461 | 0.297 | 0.809 | -0.562 |
| C4 | 1.342 | 0.182 | 0.127 | -0.053 | -0.124 | -0.047 |
| C5 | 1.721 | 0.597 | 1.309 | -0.045 | 0.001 | -0.011 |
| C6 | 2.070 | 0.978 | 2.506 | 0.011 | 0.019 | -0.005 |
| F7 | 2.654 | 2.175 | 2.734 | -0.007 | -0.002 | -0.001 |
| H8 | -2.619 | -1.609 | -1.582 | 0.127 | -0.017 | 0.041 |
| H9 | -2.750 | -0.070 | -0.736 | 0.114 | -0.009 | 0.042 |
| H10 | -2.004 | -0.137 | -2.331 | -0.366 | 0.066 | -0.155 |
| H11 | -0.869 | -1.447 | 0.199 | 0.275 | 1.065 | -1.937 |
| H12 | -0.133 | -1.524 | -1.388 | 0.468 | -0.208 | -0.821 |
| H13 | 0.089 | 0.962 | -1.399 | 0.189 | 0.359 | 0.068 |
| H14 | -0.609 | 1.034 | 0.214 | -0.056 | -0.106 | -0.030 |
| H15 | 2.048 | -0.383 | -0.475 | 0.003 | 0.002 | -0.002 |
| H16 | 1.938 | 0.400 | 3.407 | 0.005 | -0.010 | 0.005 |